Computed reaction energies (isolated molecules, 298.15 K, machine-learned potential, ±0.7 kcal/mol)

reaction	type	heat of reaction (kcal/mol)	Gibbs energy of reaction (kcal/mol)
CC(=O)Nc1ccc2cccc(S)c2c1 + C → CC + O=CNc1ccc2cccc(S)c2c1	exchange of groups with methane	8.7	8.6
CC(=O)Nc1ccc2cccc(S)c2c1 + O → CC(=O)O + Nc1ccc2cccc(S)c2c1	hydrolysis of the C(=O)-N bond	1.2	-0.2
CC(=O)C=CC(C)(C)C + [H][H] → CC(O)C=CC(C)(C)C	hydrogenation of the C=O bond	-11.9	-3.1
CC(=O)C=CC(C)(C)C + CN → CN=C(C)C=CC(C)(C)C + O	imine formation with methylamine	-0.3	0.5
C=CCc1ccc(P(C)C)o1 + Cl → CP(C)c1ccc(CCCCl)o1	addition of hydrogen chloride to the C=C bond	-16.4	-5.1
C=CCc1ccc(P(C)C)o1 + C → C=CC + Cc1ccc(P(C)C)o1	exchange of groups with methane	1.6	-0.5
CC(COC(F)(F)F)C1(NO)CCCCCC1 + C → CCC1(NO)CCCCCC1 + CCOC(F)(F)F	exchange of groups with methane	2.5	-1.7
CC(COC(F)(F)F)C1(NO)CCCCCC1 + C → CC1(NO)CCCCCC1 + CCCOC(F)(F)F	exchange of groups with methane	0.5	-3.6
CC(C)Nc1cnc[nH]1 + C → CC + CCNc1cnc[nH]1	exchange of groups with methane	5.7	4.5
CC(C)Nc1cnc[nH]1 + O[N+](=O)[O-] → CC(C)Nc1[nH]cnc1[N+](=O)[O-] + O	nitration of the aromatic ring with nitric acid	-34.4	-32.5
C#CCC(=O)NCSC + ClCl → C#CC(Cl)C(=O)NCSC + Cl	chlorination of a saturated carbon	-22.8	-21.9
C#CCC(=O)NCSC + C → C#CCC + CSCNC=O	exchange of groups with methane	8.9	6.8